Conformers (computed, isolated molecules, atoms numbered as in the SMILES, hydrogens last, ±0.1 kcal/mol):

**C#C[C@@H]1CC[C@@H]([C@@H](O)[C@H]2CCCC[C@@H]2CO)c2nncnc2C1**

conformer: shape | ΔE (kcal/mol)
1: C5-C6-C7-O8 153°; C6-C7-O8-H32 65°; C6-C7-C9-C10 145°; C13-C14-C15-O16 158°; C14-C15-O16-H45 122°; C7 on C9 equatorial; C15 on C14 equatorial; hydrogen bond O8-H···O16 1.81 Å; hydrogen bond O16-H···N18 1.99 Å | 0.00
2: C5-C6-C7-O8 169°; C6-C7-O8-H32 -67°; C6-C7-C9-C10 163°; C13-C14-C15-O16 172°; C14-C15-O16-H45 177°; hydrogen bond O8-H···N18 1.98 Å | 2.44
3: C5-C6-C7-O8 68°; C6-C7-O8-H32 -175°; C6-C7-C9-C10 -74°; C13-C14-C15-O16 164°; C14-C15-O16-H45 -171°; C7 on C9 equatorial; C15 on C14 equatorial | 4.81
4: C5-C6-C7-O8 172°; C6-C7-O8-H32 -69°; C6-C7-C9-C10 168°; C13-C14-C15-O16 -73°; C14-C15-O16-H45 66°; hydrogen bond O8-H···N18 2.01 Å | 5.61
5: C5-C6-C7-O8 73°; C6-C7-O8-H32 50°; C6-C7-C9-C10 -60°; C13-C14-C15-O16 59°; C14-C15-O16-H45 178°; hydrogen bond O8-H···N18 1.92 Å | 7.20

**C#C[C@@H]1CC[C@@H]([C@H](O)[C@@H]2CCCC[C@@H]2CO)c2nncnc2C1**

1: C5-C6-C7-O8 60°; C6-C7-O8-H32 65°; C6-C7-C9-C10 -47°; C13-C14-C15-O16 69°; C14-C15-O16-H45 -175°; C7 on C9 axial; C15 on C14 equatorial; hydrogen bond O8-H···N18 2.01 Å | 0.00
2: C5-C6-C7-O8 60°; C6-C7-O8-H32 66°; C6-C7-C9-C10 -47°; C13-C14-C15-O16 173°; C14-C15-O16-H45 77°; hydrogen bond O8-H···N18 1.99 Å; hydrogen bond O16-H···O8 1.90 Å | 1.84
3: C5-C6-C7-O8 66°; C6-C7-O8-H32 65°; C6-C7-C9-C10 -49°; C13-C14-C15-O16 -49°; C14-C15-O16-H45 -69°; C7 on C9 axial; C15 on C14 equatorial; hydrogen bond O16-H···O8 1.87 Å | 2.94
4: C5-C6-C7-O8 61°; C6-C7-O8-H32 56°; C6-C7-C9-C10 -50°; C13-C14-C15-O16 -54°; C14-C15-O16-H45 -82°; hydrogen bond O8-H···N18 1.92 Å; hydrogen bond O16-H···O8 1.92 Å | 3.33
5: C5-C6-C7-O8 64°; C6-C7-O8-H32 84°; C6-C7-C9-C10 -48°; C13-C14-C15-O16 72°; C14-C15-O16-H45 -73°; C7 on C9 axial; C15 on C14 equatorial | 4.39